# Fish of single atoms of Br and K, K7Br7, computed

Start (Å):
K (5.98, 1.39, -0.00); Br (3.14, 2.68, 0.03); K (0.41, 4.14, -0.07); Br (-1.96, 2.62, 0.06); K (-4.20, 0.67, -0.07); Br (-6.51, -1.36, -0.01); K (-8.62, -3.00, -0.04); Br (-8.48, 0.03, -0.00); K (-8.59, 2.94, 0.01); Br (-6.48, 1.33, 0.06); K (-1.86, -2.65, -0.01); Br (0.61, -4.09, 0.05); K (3.12, -2.66, 0.10); Br (5.89, -1.44, -0.02)

Relaxed: K7Br7
Energy released: 1095 kJ/mol, ±2%

Relaxed positions (Å):
K (7.30, -0.83, -0.06); Br (4.44, 0.21, -0.05); K (1.40, 0.78, -0.06); Br (-1.56, 1.70, 0.03); K (-4.60, 2.28, 0.14); Br (-5.35, -0.76, 0.08); K (-8.35, 0.05, 0.10); Br (-11.34, 0.68, 0.04); K (-10.59, 3.55, 0.12); Br (-7.57, 3.17, 0.18); K (-2.31, -1.36, -0.04); Br (0.65, -2.25, -0.12); K (3.69, -2.92, -0.14); Br (6.65, -3.72, -0.14)

Heated to 2200 K, 1.5 ps at each temperature: K4Br4 and K3Br3